# Binding of pairs of molecules, computed (isolated molecules, best geometry found, against the relaxed molecules far apart, machine-learned potential, ±0.1 kcal/mol)

pair	energy gained on contact (kcal/mol)
CSC1CC1 with CC=O (acetaldehyde)	4.7

20
CSC1CC1 and CC=O, energy gained on contact 4.7 kcal/mol
C -0.7657 0.9531 -1.6725
S 0.8017 0.1494 -1.2978
C 1.5062 1.3413 -0.1933
C 2.2259 0.8138 1.0169
C 0.9146 1.5258 1.1781
H -1.3414 1.0987 -0.7610
H -0.6015 1.9016 -2.1778
H -1.3137 0.2889 -2.3376
H 1.9297 2.2150 -0.6690
H 2.2331 -0.2570 1.1520
H 3.1293 1.3216 1.3173
H 0.9333 2.5257 1.5845
H 0.0412 0.9411 1.4259
C -1.5332 -2.5529 -0.2535
C -1.2020 -1.5359 0.7918
O -1.9075 -0.5956 1.0752
H -1.6545 -3.5273 0.2219
H -0.7001 -2.6320 -0.9513
H -2.4456 -2.2805 -0.7760
H -0.2497 -1.6944 1.3263